Computed conformers (isolated molecules, atoms numbered as in the SMILES, hydrogens last, machine-learned potential, ±0.1 kcal/mol)

CCc1nc[nH]c1OC[C@@H]1CCC[C@H](/C=N\c2csnn2)N1:

conformer,shape,energy above the lowest (kcal/mol)
1,C1-C2-C3-N4 -88°; N6-C7-O8-C9 -102°; C7-O8-C9-C10 -148°; O8-C9-C10-C11 -176°; C13-C14-C15-N16 145°; C9 on C10 equatorial; C15 on C14 equatorial,0.00
2,C1-C2-C3-N4 127°; N6-C7-O8-C9 121°; C7-O8-C9-C10 175°; O8-C9-C10-C11 64°; C13-C14-C15-N16 96°; C9 on C10 equatorial; C15 on C14 equatorial,2.96
3,C1-C2-C3-N4 89°; N6-C7-O8-C9 168°; C7-O8-C9-C10 179°; O8-C9-C10-C11 63°; C13-C14-C15-N16 98°; C9 on C10 equatorial; C15 on C14 equatorial,3.40

C[Si](C)(C)/C=N/C(=O)CC(N)=O:

conformer,shape,energy above the lowest (kcal/mol)
1,C1-Si2-C5-N6 8°; C5-N6-C7-O8 58°; N6-C7-C9-C10 161°; C7-C9-C10-N11 29°; C9-C10-N11-H25 -176°; hydrogen bond N11-H···O8 1.97 Å,0.00
2,C1-Si2-C5-N6 -114°; C5-N6-C7-O8 -54°; N6-C7-C9-C10 -159°; C7-C9-C10-N11 -32°; C9-C10-N11-H25 16°; hydrogen bond N11-H···O8 1.98 Å,0.03
3,C1-Si2-C5-N6 73°; C5-N6-C7-O8 56°; N6-C7-C9-C10 158°; C7-C9-C10-N11 32°; C9-C10-N11-H25 -16°; hydrogen bond N11-H···O8 1.98 Å,0.42
4,C1-Si2-C5-N6 115°; C5-N6-C7-O8 -43°; N6-C7-C9-C10 70°; C7-C9-C10-N11 -44°; C9-C10-N11-H25 5°; hydrogen bond N11-H···N6 2.11 Å,0.79
5,C1-Si2-C5-N6 110°; C5-N6-C7-O8 -70°; N6-C7-C9-C10 -70°; C7-C9-C10-N11 165°; C9-C10-N11-H25 173°,2.13

C[Si](C)(C)/C=N\C(=O)CC(N)=O:

conformer,shape,energy above the lowest (kcal/mol)
1,C1-Si2-C5-N6 -34°; C5-N6-C7-O8 -71°; N6-C7-C9-C10 -148°; C7-C9-C10-N11 -41°; C9-C10-N11-H25 176°; hydrogen bond N11-H···O8 2.01 Å,0.00
2,C1-Si2-C5-N6 -153°; C5-N6-C7-O8 91°; N6-C7-C9-C10 132°; C7-C9-C10-N11 56°; C9-C10-N11-H25 -20°; hydrogen bond N11-H···O8 2.11 Å,0.83
3,C1-Si2-C5-N6 88°; C5-N6-C7-O8 -67°; N6-C7-C9-C10 135°; C7-C9-C10-N11 35°; C9-C10-N11-H25 -176°; hydrogen bond N11-H···O8 2.00 Å,0.95

O/N=C(/C[C@@H]1CO1)C(F)(F)F:

conformer,shape,energy above the lowest (kcal/mol)
1,H12-O1-N2-C3 179°; N2-C3-C4-C5 -100°; C3-C4-C5-C6 -98°; N2-C3-C8-F9 -58°,0.00
2,H12-O1-N2-C3 -180°; N2-C3-C4-C5 107°; C3-C4-C5-C6 -89°; N2-C3-C8-F9 179°,0.12
3,H12-O1-N2-C3 178°; N2-C3-C4-C5 -100°; C3-C4-C5-C6 42°; N2-C3-C8-F9 60°,0.18
4,H12-O1-N2-C3 180°; N2-C3-C4-C5 1°; C3-C4-C5-C6 -95°; N2-C3-C8-F9 61°,0.19
5,H12-O1-N2-C3 -179°; N2-C3-C4-C5 -109°; C3-C4-C5-C6 143°; N2-C3-C8-F9 -59°,0.37

O/N=C(\C[C@@H]1CO1)C(F)(F)F:

conformer,shape,energy above the lowest (kcal/mol)
1,H12-O1-N2-C3 -179°; N2-C3-C4-C5 -77°; C3-C4-C5-C6 -96°; N2-C3-C8-F9 1°,0.00
2,H12-O1-N2-C3 178°; N2-C3-C4-C5 86°; C3-C4-C5-C6 -96°; N2-C3-C8-F9 118°,0.30
3,H12-O1-N2-C3 178°; N2-C3-C4-C5 74°; C3-C4-C5-C6 152°; N2-C3-C8-F9 -3°,0.89
4,H12-O1-N2-C3 -180°; N2-C3-C4-C5 -96°; C3-C4-C5-C6 147°; N2-C3-C8-F9 128°,1.54
5,H12-O1-N2-C3 -177°; N2-C3-C4-C5 -91°; C3-C4-C5-C6 27°; N2-C3-C8-F9 65°,1.86

CC(C)(C)[C@@H]1N[C@@H](Nc2ccsc2)C[C@@H]1C(F)F:

conformer,shape,energy above the lowest (kcal/mol)
1,C1-C2-C5-N6 50°; N6-C7-N8-C9 -168°; C7-N8-C9-C10 168°; C14-C15-C16-F17 63°,0.00
2,C1-C2-C5-N6 178°; N6-C7-N8-C9 -79°; C7-N8-C9-C10 -171°; C14-C15-C16-F17 -54°,1.65
3,C1-C2-C5-N6 177°; N6-C7-N8-C9 -167°; C7-N8-C9-C10 168°; C14-C15-C16-F17 -66°,1.73
4,C1-C2-C5-N6 -69°; N6-C7-N8-C9 -77°; C7-N8-C9-C10 49°; C14-C15-C16-F17 63°,1.85
5,C1-C2-C5-N6 175°; N6-C7-N8-C9 -78°; C7-N8-C9-C10 -166°; C14-C15-C16-F17 -53°,1.86